**Computed isomers of C6H8O4 (gas phase, 298.15 K, machine-learned potential, ±1.9 kJ/mol)**

| isomer | ΔH relative to the lowest isomer listed (kJ/mol) |
| --- | --- |
| CCC(=O)C(=O)C(=O)OC | 0.0 |
| COCC(=O)C(=O)C(C)=O | 82.2 |
| O=C(CCO)C(=O)[C@@H]1CO1 | 129.6 |
| C#CCOC(=O)[C@@H](O)OC | 163.5 |
| C#C[C@@H](O)C(=O)OCOC | 173.5 |